Effects of one substituent (calculated, gas phase, 298.15 K, machine-learned potential, ±1.9 kJ/mol):

Deprotonation enthalpy

substituent: molecule, product, deprotonation enthalpy (kJ/mol)
- nitro: NCCCCC[N+](=O)[O-], NCCCC[CH-][N+](=O)[O-], 1467.8
- formyl: NCCCCCC=O, NCCCC[CH-]C=O, 1508.7
- acetyl: CC(=O)CCCCCN, CC(=O)[CH-]CCCCN, 1510.2
- carboxy: NCCCCCC(=O)O, NCCCC[CH-]C(=O)O, 1528.7
- methylsulfonyl: CS(=O)(=O)CCCCCN, CS(=O)(=O)[CH-]CCCCN, 1529.1
- methoxycarbonyl: COC(=O)CCCCCN, COC(=O)[CH-]CCCCN, 1546.5
- cyano: N#CCCCCCN, N#C[CH-]CCCCN, 1560.9
- carbamoyl: NCCCCCC(N)=O, NCCCC[CH-]C(N)=O, 1564.6

Exchange of bromine for chlorine with Cl

substituent: molecule, product, reaction enthalpy (kJ/mol)
- acetoxy: CC(=O)OC(Br)CC1CCC1, CC(=O)OC(Cl)CC1CCC1 + Br, 6.4
- tert-butyl: CC(C)(C)C(Br)CC1CCC1, CC(C)(C)C(Cl)CC1CCC1 + Br, 7.6
- H: BrCCC1CCC1, ClCCC1CCC1 + Br, 9.3
- 2-furyl: BrC(CC1CCC1)c1ccco1, ClC(CC1CCC1)c1ccco1 + Br, 10.8
- methoxycarbonyl: COC(=O)C(Br)CC1CCC1, COC(=O)C(Cl)CC1CCC1 + Br, 11.9
- silyl: [SiH3]C(Br)CC1CCC1, [SiH3]C(Cl)CC1CCC1 + Br, 12.5

Proton affinity

substituent: molecule | product | proton affinity (kJ/mol)
- cyano: CS(=O)(=O)OCC#N | CS(=O)(=O)[OH+]CC#N | 692.2
- nitro: CS(=O)(=O)OC[N+](=O)[O-] | CS(=O)(=O)[OH+]C[N+](=O)[O-] | 695.2
- trifluoromethyl: CS(=O)(=O)OCC(F)(F)F | CS(=O)(=O)[OH+]CC(F)(F)F | 697.6
- chloro: CS(=O)(=O)OCCl | CS(=O)(=O)[OH+]CCl | 713.6
- difluoromethyl: CS(=O)(=O)OCC(F)F | CS(=O)(=O)[OH+]CC(F)F | 715.4
- H: methyl methanesulfonate, COS(C)(=O)=O | C[OH+]S(C)(=O)=O | 725.4
- ethynyl: C#CCOS(C)(=O)=O | C#CC[OH+]S(C)(=O)=O | 732.0
- fluoromethyl: CS(=O)(=O)OCCF | CS(=O)(=O)[OH+]CCF | 732.6
- 4-cyanophenyl: CS(=O)(=O)OCc1ccc(C#N)cc1 | CS(=O)(=O)[OH+]Cc1ccc(C#N)cc1 | 733.6
- mercapto: CS(=O)(=O)OCS | CS(=O)(=O)[OH+]CS | 737.7
- 4-(trifluoromethyl)phenyl: CS(=O)(=O)OCc1ccc(C(F)(F)F)cc1 | CS(=O)(=O)[OH+]Cc1ccc(C(F)(F)F)cc1 | 738.1
- 4-pyridyl: CS(=O)(=O)OCc1ccncc1 | CS(=O)(=O)[OH+]Cc1ccncc1 | 739.4
- chloromethyl: CS(=O)(=O)OCCCl | CS(=O)(=O)[OH+]CCCl | 743.7
- ethyl: CCCOS(C)(=O)=O | CCC[OH+]S(C)(=O)=O | 747.6
- methylthio: CSCOS(C)(=O)=O | CSC[OH+]S(C)(=O)=O | 750.4
- dimethylphosphino: CP(C)COS(C)(=O)=O | CP(C)C[OH+]S(C)(=O)=O | 752.4
- tert-butyl: CC(C)(C)COS(C)(=O)=O | CC(C)(C)C[OH+]S(C)(=O)=O | 756.5
- cyclopropyl: CS(=O)(=O)OCC1CC1 | CS(=O)(=O)[OH+]CC1CC1 | 758.7
- propargyl: C#CCCOS(C)(=O)=O | C#CCC[OH+]S(C)(=O)=O | 759.0
- allyl: C=CCCOS(C)(=O)=O | C=CCC[OH+]S(C)(=O)=O | 770.5